# Conformers (computed, isolated molecules, atoms numbered as in the SMILES, hydrogens last, from a machine-learned potential, ±0.4 kJ/mol)

## COc1ccc2c(/N=N/c3nccnn3)cnnc2c1

{"conformer": "1", "shape": "C1-O2-C3-C4 180°; C6-C7-N8-N9 156°; N8-N9-C10-N11 -138°", "relative_energy_kj_per_mol": 0.0}
{"conformer": "2", "shape": "C1-O2-C3-C4 180°; C6-C7-N8-N9 159°; N8-N9-C10-N11 40°", "relative_energy_kj_per_mol": 0.8}
{"conformer": "3", "shape": "C1-O2-C3-C4 -1°; C6-C7-N8-N9 152°; N8-N9-C10-N11 -137°", "relative_energy_kj_per_mol": 11.1}

## C=C(C)/C=C/OC(C)=O

{"conformer": "1", "shape": "C1-C2-C4-C5 -180°; C4-C5-O6-C7 180°; C5-O6-C7-C8 179°", "relative_energy_kj_per_mol": 0.0}
{"conformer": "2", "shape": "C1-C2-C4-C5 37°; C4-C5-O6-C7 -180°; C5-O6-C7-C8 179°", "relative_energy_kj_per_mol": 12.7}
{"conformer": "3", "shape": "C1-C2-C4-C5 180°; C4-C5-O6-C7 -11°; C5-O6-C7-C8 179°", "relative_energy_kj_per_mol": 15.7}
{"conformer": "4", "shape": "C1-C2-C4-C5 42°; C4-C5-O6-C7 0°; C5-O6-C7-C8 178°", "relative_energy_kj_per_mol": 25.9}
{"conformer": "5", "shape": "C1-C2-C4-C5 180°; C4-C5-O6-C7 152°; C5-O6-C7-C8 -4°", "relative_energy_kj_per_mol": 28.1}

19
C=C(C)/C=C/OC(C)=O conformer 1, 0.0 kJ/mol
C 1.673 2.515 -1.463
C 1.447 1.288 -0.970
C 2.503 0.223 -0.996
C 0.147 0.969 -0.391
C -0.157 -0.222 0.126
O -1.417 -0.418 0.654
C -1.687 -1.647 1.172
C -3.083 -1.682 1.711
O -0.900 -2.553 1.183
H 2.626 2.778 -1.898
H 0.905 3.276 -1.439
H 2.741 -0.114 0.014
H 3.414 0.598 -1.456
H 2.166 -0.648 -1.558
H -0.607 1.747 -0.384
H 0.499 -1.076 0.181
H -3.290 -2.666 2.114
H -3.192 -0.926 2.485
H -3.786 -1.443 0.916

19
C=C(C)/C=C/OC(C)=O conformer 2, 12.7 kJ/mol
C -1.912 1.662 -1.146
C -1.734 0.336 -1.142
C -2.812 -0.614 -1.582
C -0.470 -0.286 -0.722
C 0.273 0.184 0.278
O 1.457 -0.450 0.596
C 2.179 0.070 1.628
C 3.409 -0.751 1.858
O 1.851 1.043 2.247
H -2.863 2.092 -1.426
H -1.113 2.339 -0.881
H -3.704 -0.077 -1.894
H -2.464 -1.221 -2.420
H -3.078 -1.300 -0.778
H -0.148 -1.187 -1.231
H 0.025 1.037 0.891
H 4.007 -0.293 2.637
H 3.120 -1.758 2.152
H 3.979 -0.827 0.935

19
C=C(C)/C=C/OC(C)=O conformer 3, 15.7 kJ/mol
C -1.020 2.870 -0.565
C -1.128 1.540 -0.697
C -2.237 0.925 -1.500
C -0.147 0.676 -0.042
C -0.214 -0.657 -0.136
O 0.600 -1.617 0.435
C 1.778 -1.328 1.047
C 2.392 -2.594 1.565
O 2.249 -0.229 1.149
H -1.729 3.539 -1.032
H -0.220 3.309 0.014
H -2.852 0.268 -0.884
H -2.876 1.698 -1.919
H -1.841 0.326 -2.322
H 0.638 1.150 0.521
H -0.989 -1.159 -0.693
H 1.704 -3.079 2.254
H 3.324 -2.361 2.066
H 2.569 -3.279 0.739

19
C=C(C)/C=C/OC(C)=O conformer 4, 25.9 kJ/mol
C -1.894 -2.109 0.463
C -1.536 -1.216 -0.467
C -2.135 -1.213 -1.844
C -0.545 -0.157 -0.207
C 0.572 -0.430 0.472
O 1.610 0.407 0.838
C 1.639 1.731 0.541
C 2.872 2.350 1.129
O 0.800 2.313 -0.088
H -1.498 -2.063 1.468
H -2.605 -2.891 0.238
H -2.877 -2.000 -1.954
H -1.362 -1.350 -2.601
H -2.614 -0.254 -2.047
H -0.724 0.825 -0.612
H 0.791 -1.426 0.826
H 2.969 3.366 0.766
H 3.749 1.763 0.867
H 2.786 2.353 2.214

## C#CC[C@@H](C=C)S/C=C/[SiH3]

{"conformer": "1", "shape": "C2-C3-C4-C5 64°; C3-C4-C5-C6 -124°; C3-C4-S7-C8 177°; C4-S7-C8-C9 -176°", "relative_energy_kj_per_mol": 0.0}
{"conformer": "2", "shape": "C2-C3-C4-C5 66°; C3-C4-C5-C6 8°; C3-C4-S7-C8 -68°; C4-S7-C8-C9 160°", "relative_energy_kj_per_mol": 1.2}
{"conformer": "3", "shape": "C2-C3-C4-C5 175°; C3-C4-C5-C6 -123°; C3-C4-S7-C8 178°; C4-S7-C8-C9 177°", "relative_energy_kj_per_mol": 2.2}
{"conformer": "4", "shape": "C2-C3-C4-C5 172°; C3-C4-C5-C6 9°; C3-C4-S7-C8 -67°; C4-S7-C8-C9 161°", "relative_energy_kj_per_mol": 2.7}
{"conformer": "5", "shape": "C2-C3-C4-C5 68°; C3-C4-C5-C6 6°; C3-C4-S7-C8 73°; C4-S7-C8-C9 -165°", "relative_energy_kj_per_mol": 3.9}

## C#CC[C@@H](C=C)S/C=C\[SiH3]

{"conformer": "1", "shape": "C2-C3-C4-C5 65°; C3-C4-C5-C6 9°; C3-C4-S7-C8 -67°; C4-S7-C8-C9 149°", "relative_energy_kj_per_mol": 0.0}
{"conformer": "2", "shape": "C2-C3-C4-C5 64°; C3-C4-C5-C6 -125°; C3-C4-S7-C8 175°; C4-S7-C8-C9 -180°", "relative_energy_kj_per_mol": 0.3}
{"conformer": "3", "shape": "C2-C3-C4-C5 -59°; C3-C4-C5-C6 -125°; C3-C4-S7-C8 171°; C4-S7-C8-C9 -154°", "relative_energy_kj_per_mol": 0.5}
{"conformer": "4", "shape": "C2-C3-C4-C5 64°; C3-C4-C5-C6 -125°; C3-C4-S7-C8 176°; C4-S7-C8-C9 156°", "relative_energy_kj_per_mol": 0.5}